Conformers of CC(C)[C@@H](O)/C=C/C=O, calculated (isolated molecules, atoms numbered as in the SMILES, hydrogens last, ±0.004 eV):

| conformer | shape | ΔE (eV) |
| --- | --- | --- |
| 1 | C1-C2-C4-O5 -179°; C2-C4-O5-H18 180°; C2-C4-C6-C7 121°; C6-C7-C8-O9 179° | 0.000 |
| 2 | C1-C2-C4-O5 171°; C2-C4-O5-H18 -178°; C2-C4-C6-C7 113°; C6-C7-C8-O9 179° | 0.017 |
| 3 | C1-C2-C4-O5 -59°; C2-C4-O5-H18 -175°; C2-C4-C6-C7 112°; C6-C7-C8-O9 180° | 0.029 |
| 4 | C1-C2-C4-O5 -67°; C2-C4-O5-H18 62°; C2-C4-C6-C7 -128°; C6-C7-C8-O9 -178° | 0.042 |
| 5 | C1-C2-C4-O5 56°; C2-C4-O5-H18 -60°; C2-C4-C6-C7 107°; C6-C7-C8-O9 179° | 0.049 |